Bonds broken and formed (calculated, isolated molecules, 298.15 K, bond dissociation enthalpies in kJ/mol, ±2 kJ/mol)

CN(Cc1ccc(F)cc1)[N+](=O)[O-] + hydrogen ([H][H]) → CN(Cc1ccccc1)[N+](=O)[O-] + hydrogen fluoride (F)
Broken: C-F in CN(Cc1ccc(F)cc1)[N+](=O)[O-] 529.3, H-H in hydrogen ([H][H]) 435.4
Formed: C-H in CN(Cc1ccccc1)[N+](=O)[O-] 472.3, F-H in hydrogen fluoride (F) 570.3
ΔH = 964.7 - 1042.6 = -77.9 kJ/mol

C=CCN(C)C(=O)CS(C)(=O)=O + hydrogen bromide (Br) → C=CBr + CN(C)C(=O)CS(C)(=O)=O
Broken: C-C in C=CCN(C)C(=O)CS(C)(=O)=O 395.9, Br-H in hydrogen bromide (Br) 364.7
Formed: C-Br in C=CBr 333.9, C-H in CN(C)C(=O)CS(C)(=O)=O 390.3
ΔH = 760.6 - 724.2 = 36.4 kJ/mol

CS(=O)(=O)N1C=CNC=C1 + chlorine (ClCl) → hydrogen chloride (Cl) + O=S(=O)(CCl)N1C=CNC=C1
Broken: H-C in CS(=O)(=O)N1C=CNC=C1 407.4, Cl-Cl in chlorine (ClCl) 242.0
Formed: H-Cl in hydrogen chloride (Cl) 431.1, C-Cl in O=S(=O)(CCl)N1C=CNC=C1 310.5
ΔH = 649.4 - 741.6 = -92.2 kJ/mol

CC(C)(C)C1CN(c2ccccc2)CCO1 + chloromethane (CCl) → CC1CN(c2ccccc2)CCO1 + CC(C)(C)Cl
Broken: C-C in CC(C)(C)C1CN(c2ccccc2)CCO1 357.8, C-Cl in chloromethane (CCl) 349.7
Formed: C-C in CC1CN(c2ccccc2)CCO1 376.5, C-Cl in CC(C)(C)Cl 357.3
ΔH = 707.5 - 733.8 = -26.3 kJ/mol

CSc1cccc(C(=O)CC(C)=O)c1 + chlorine (ClCl) → hydrogen chloride (Cl) + CSc1cc(Cl)cc(C(=O)CC(C)=O)c1
Broken: H-C in CSc1cccc(C(=O)CC(C)=O)c1 471.6, Cl-Cl in chlorine (ClCl) 242.0
Formed: H-Cl in hydrogen chloride (Cl) 431.1, C-Cl in CSc1cc(Cl)cc(C(=O)CC(C)=O)c1 402.8
ΔH = 713.6 - 833.9 = -120.3 kJ/mol